# Electron affinities of radicals (computed, isolated molecules, 298.15 K, from a machine-learned potential, ±0.017 eV)

| radical | anion | electron affinity (eV) |
| --- | --- | --- |
| FC(Cl)C[S] | FC(Cl)C[S-] | 2.559 |